Calculated effects of one substituent (gas phase, 298.15 K, machine-learned potential, ±2 kJ/mol)

Bond dissociation enthalpy:

{"substituent": "ethynyl", "molecule": "C#CC(O)(CSC)OC", "product": "C#C[C](O)CSC + C[O]", "bond_dissociation_enthalpy_kj_per_mol": 322.5}
{"substituent": "4-methylphenyl", "molecule": "COC(O)(CSC)c1ccc(C)cc1", "product": "C[O] + CSC[C](O)c1ccc(C)cc1", "bond_dissociation_enthalpy_kj_per_mol": 328.9}
{"substituent": "methylsulfonyl", "molecule": "COC(O)(CSC)S(C)(=O)=O", "product": "C[O] + CSC[C](O)S(C)(=O)=O", "bond_dissociation_enthalpy_kj_per_mol": 347.1}
{"substituent": "isopropyl", "molecule": "COC(O)(CSC)C(C)C", "product": "C[O] + CSC[C](O)C(C)C", "bond_dissociation_enthalpy_kj_per_mol": 358.1}
{"substituent": "H", "molecule": "COC(O)CSC", "product": "C[O] + CSC[CH]O", "bond_dissociation_enthalpy_kj_per_mol": 374.6}
{"substituent": "fluoro", "molecule": "COC(O)(F)CSC", "product": "C[O] + CSC[C](O)F", "bond_dissociation_enthalpy_kj_per_mol": 410.5}

Deprotonation enthalpy:

{"substituent": "mercapto", "molecule": "O=NOCC(=O)CS", "product": "O=NO[CH-]C(=O)CS", "deprotonation_enthalpy_kj_per_mol": 1446.7}
{"substituent": "bromo", "molecule": "O=NOCC(=O)CBr", "product": "O=NO[CH-]C(=O)CBr", "deprotonation_enthalpy_kj_per_mol": 1447.2}
{"substituent": "fluoro", "molecule": "O=NOCC(=O)CF", "product": "O=NO[CH-]C(=O)CF", "deprotonation_enthalpy_kj_per_mol": 1455.5}
{"substituent": "amino", "molecule": "NCC(=O)CON=O", "product": "NCC(=O)[CH-]ON=O", "deprotonation_enthalpy_kj_per_mol": 1468.2}
{"substituent": "phenyl", "molecule": "O=NOCC(=O)Cc1ccccc1", "product": "O=NO[CH-]C(=O)Cc1ccccc1", "deprotonation_enthalpy_kj_per_mol": 1473.4}
{"substituent": "dimethylamino", "molecule": "CN(C)CC(=O)CON=O", "product": "CN(C)CC(=O)[CH-]ON=O", "deprotonation_enthalpy_kj_per_mol": 1480.9}
{"substituent": "H", "molecule": "CC(=O)CON=O", "product": "CC(=O)[CH-]ON=O", "deprotonation_enthalpy_kj_per_mol": 1487.2}